Bonds broken and formed (calculated, isolated molecules, 298.15 K, bond dissociation enthalpies in kJ/mol, machine-learned potential, ±2 kJ/mol)

CC(C)c1ccc([N+](=O)[O-])cn1 + O (water) → CC(O)c1ccc([N+](=O)[O-])cn1 + C (methane)
Broken: C-C in CC(C)c1ccc([N+](=O)[O-])cn1 319.0, O-H in O (water) 496.4
Formed: C-O in CC(O)c1ccc([N+](=O)[O-])cn1 348.7, C-H in C (methane) 438.0
ΔH = 815.4 - 786.7 = 28.7 kJ/mol